Calculated positions (Å) and forces (eV/Å, ±0.009), one bond to hydrogen stretched or pressed. Atoms in the order of the SMILES, hydrogens last

| molecule | bond | relaxed length (Å) | length (Å) | force on H, away from its neighbour (eV/Å) | energy above the relaxed shape (eV) |
| --- | --- | --- | --- | --- | --- |
| N#Cc1ccc([C@@H](O)[C@@H](O)CO)cc1 | C11–H21 | 1.090 | 1.310 | -3.834 | 0.514 |
| C#C[C@@H](NB(O)O)C(=O)O | C1–H11 | 1.061 | 0.934 | 7.356 | 0.413 |
| C=CCC=N | C3–H10 | 1.089 | 1.416 | -4.457 | 0.987 |
| C=C[C@@H](CN)O/C=C/CC | C1–H11 | 1.083 | 0.953 | 6.618 | 0.377 |
| N#Cc1ccc(CC#CCl)cc1 | C5–H14 | 1.082 | 0.952 | 6.639 | 0.378 |
| C#C[C@@H]1COCO1 | C4–H10 | 1.084 | 0.998 | 3.839 | 0.154 |
| COCN[C@@H]([SiH3])C(=O)O | C3–H14 | 1.093 | 0.963 | 6.213 | 0.356 |
| CC(=O)O/C(CC#N)=N\O | C1–H13 | 1.083 | 0.953 | 6.650 | 0.382 |

N#Cc1ccc([C@@H](O)[C@@H](O)CO)cc1

| atom | x (Å) | y (Å) | z (Å) | Fx (eV/Å) | Fy (eV/Å) | Fz (eV/Å) |
| --- | --- | --- | --- | --- | --- | --- |
| N1 | 5.402 | -0.073 | -1.447 | -0.014 | 0.006 | 0.003 |
| C2 | 4.303 | 0.123 | -1.136 | 0.015 | -0.005 | -0.007 |
| C3 | 2.943 | 0.359 | -0.749 | 0.008 | -0.009 | 0.038 |
| C4 | 1.966 | 0.569 | -1.721 | 0.002 | 0.002 | -0.027 |
| C5 | 0.649 | 0.792 | -1.343 | 0.010 | 0.008 | 0.059 |
| C6 | 0.298 | 0.809 | 0.005 | 0.017 | 0.011 | -0.060 |
| C7 | -1.130 | 1.009 | 0.435 | 0.017 | 0.018 | 0.027 |
| O8 | -1.901 | 1.437 | -0.665 | -0.004 | -0.010 | -0.023 |
| C9 | -1.727 | -0.267 | 1.028 | 0.266 | -0.050 | 0.060 |
| O10 | -3.074 | 0.052 | 1.330 | -0.021 | -0.075 | -0.057 |
| C11 | -1.672 | -1.449 | 0.082 | 2.972 | -1.180 | -0.274 |
| O12 | -2.445 | -2.471 | 0.705 | 0.222 | 0.182 | -0.121 |
| C13 | 1.284 | 0.611 | 0.972 | -0.006 | 0.022 | 0.061 |
| C14 | 2.600 | 0.383 | 0.606 | 0.003 | -0.002 | -0.042 |
| H15 | 2.243 | 0.560 | -2.766 | -0.006 | -0.002 | 0.010 |
| H16 | -0.113 | 0.963 | -2.087 | -0.016 | 0.000 | -0.016 |
| H17 | -1.156 | 1.768 | 1.226 | -0.005 | -0.022 | -0.008 |
| H18 | -2.817 | 1.380 | -0.376 | -0.014 | 0.010 | 0.006 |
| H19 | -1.186 | -0.524 | 1.946 | -0.021 | 0.005 | -0.016 |
| H20 | -3.531 | -0.788 | 1.447 | -0.002 | 0.033 | 0.012 |
| H21 | -0.431 | -1.832 | -0.087 | -3.621 | 1.173 | 0.464 |
| H22 | -2.099 | -1.167 | -0.883 | 0.189 | -0.103 | -0.042 |
| H23 | -2.584 | -3.182 | 0.078 | 0.008 | -0.010 | -0.021 |
| H24 | 1.023 | 0.643 | 2.022 | 0.005 | -0.002 | -0.029 |
| H25 | 3.364 | 0.229 | 1.354 | -0.003 | 0.000 | 0.005 |

C#C[C@@H](NB(O)O)C(=O)O

| atom | x (Å) | y (Å) | z (Å) | Fx (eV/Å) | Fy (eV/Å) | Fz (eV/Å) |
| --- | --- | --- | --- | --- | --- | --- |
| C1 | -0.720 | 2.531 | 0.613 | -0.095 | -7.227 | -1.971 |
| C2 | -0.734 | 1.366 | 0.305 | 0.004 | 0.118 | 0.041 |
| C3 | -0.711 | -0.055 | -0.094 | -0.011 | 0.022 | -0.018 |
| N4 | 0.595 | -0.660 | -0.008 | -0.009 | -0.004 | 0.025 |
| B5 | 1.658 | -0.401 | -0.910 | 0.018 | -0.004 | -0.005 |
| O6 | 2.844 | -1.045 | -0.691 | 0.015 | 0.011 | -0.024 |
| O7 | 1.549 | 0.434 | -1.994 | -0.005 | 0.003 | -0.005 |
| C8 | -1.737 | -0.808 | 0.745 | 0.009 | -0.011 | 0.004 |
| O9 | -2.873 | -0.997 | 0.416 | 0.016 | 0.007 | 0.008 |
| O10 | -1.216 | -1.215 | 1.916 | -0.028 | -0.004 | -0.014 |
| H11 | -0.708 | 3.432 | 0.859 | 0.090 | 7.097 | 1.932 |
| H12 | -1.087 | -0.126 | -1.116 | 0.000 | -0.002 | 0.009 |
| H13 | 0.793 | -1.114 | 0.867 | 0.002 | -0.002 | -0.002 |
| H14 | 3.506 | -0.783 | -1.332 | -0.020 | -0.009 | 0.020 |
| H15 | 0.767 | 0.985 | -2.003 | 0.005 | 0.003 | -0.003 |
| H16 | -1.926 | -1.663 | 2.393 | 0.008 | 0.003 | 0.002 |

C=CCC=N

| atom | x (Å) | y (Å) | z (Å) | Fx (eV/Å) | Fy (eV/Å) | Fz (eV/Å) |
| --- | --- | --- | --- | --- | --- | --- |
| C1 | -1.357 | -0.183 | -1.604 | 0.016 | -0.032 | -0.014 |
| C2 | -1.020 | -0.136 | -0.316 | 0.030 | -0.174 | 0.259 |
| C3 | 0.273 | -0.656 | 0.241 | -0.716 | -2.235 | 2.574 |
| C4 | 1.109 | 0.466 | 0.784 | -0.132 | -0.336 | 0.351 |
| N5 | 1.390 | 0.542 | 2.022 | 0.047 | 0.077 | 0.003 |
| H6 | -2.299 | 0.217 | -1.952 | 0.031 | 0.013 | 0.006 |
| H7 | -0.703 | -0.632 | -2.340 | 0.001 | -0.019 | -0.004 |
| H8 | -1.696 | 0.321 | 0.397 | 0.001 | 0.016 | 0.002 |
| H9 | 0.827 | -1.166 | -0.550 | -0.045 | -0.178 | 0.178 |
| H10 | 0.038 | -1.569 | 1.298 | 0.778 | 2.884 | -3.308 |
| H11 | 1.434 | 1.213 | 0.054 | -0.027 | -0.040 | -0.046 |
| H12 | 1.949 | 1.372 | 2.208 | 0.017 | 0.025 | -0.001 |

C=C[C@@H](CN)O/C=C/CC

| atom | x (Å) | y (Å) | z (Å) | Fx (eV/Å) | Fy (eV/Å) | Fz (eV/Å) |
| --- | --- | --- | --- | --- | --- | --- |
| C1 | -2.118 | -0.512 | 0.982 | 3.177 | -2.620 | 4.865 |
| C2 | -0.930 | -0.040 | 1.355 | 0.066 | -0.079 | 0.134 |
| C3 | -0.274 | 1.163 | 0.746 | -0.038 | -0.023 | 0.009 |
| C4 | -0.483 | 2.400 | 1.607 | 0.014 | 0.017 | 0.004 |
| N5 | -1.897 | 2.749 | 1.629 | -0.020 | -0.016 | 0.006 |
| O6 | 1.137 | 0.993 | 0.672 | 0.008 | -0.012 | -0.012 |
| C7 | 1.615 | 0.150 | -0.283 | 0.023 | 0.014 | 0.002 |
| C8 | 0.935 | -0.547 | -1.194 | -0.018 | -0.007 | -0.020 |
| C9 | 1.624 | -1.427 | -2.193 | -0.018 | 0.000 | -0.005 |
| C10 | 1.203 | -2.889 | -2.066 | -0.001 | -0.004 | 0.036 |
| H11 | -2.596 | -0.121 | 0.256 | -3.324 | 2.699 | -5.046 |
| H12 | -2.574 | -1.351 | 1.487 | 0.073 | -0.014 | 0.064 |
| H13 | -0.390 | -0.491 | 2.181 | 0.023 | 0.020 | -0.004 |
| H14 | -0.685 | 1.360 | -0.248 | 0.013 | 0.013 | -0.014 |
| H15 | -0.044 | 2.214 | 2.593 | 0.000 | -0.007 | 0.005 |
| H16 | 0.072 | 3.218 | 1.149 | -0.004 | 0.000 | -0.001 |
| H17 | -2.421 | 2.053 | 2.144 | 0.011 | 0.008 | -0.008 |
| H18 | -2.032 | 3.632 | 2.101 | 0.000 | 0.007 | 0.002 |
| H19 | 2.695 | 0.110 | -0.234 | -0.010 | 0.002 | 0.005 |
| H20 | -0.146 | -0.519 | -1.223 | 0.007 | -0.004 | 0.001 |
| H21 | 1.396 | -1.079 | -3.204 | 0.007 | 0.001 | 0.006 |
| H22 | 2.705 | -1.339 | -2.070 | 0.007 | 0.001 | -0.001 |
| H23 | 0.124 | -2.991 | -2.181 | 0.001 | 0.001 | -0.005 |
| H24 | 1.682 | -3.506 | -2.825 | 0.004 | -0.003 | -0.008 |
| H25 | 1.469 | -3.282 | -1.085 | -0.002 | 0.009 | -0.014 |

N#Cc1ccc(CC#CCl)cc1

| atom | x (Å) | y (Å) | z (Å) | Fx (eV/Å) | Fy (eV/Å) | Fz (eV/Å) |
| --- | --- | --- | --- | --- | --- | --- |
| N1 | 2.428 | 1.965 | 3.638 | 0.024 | 0.024 | 0.031 |
| C2 | 1.788 | 1.455 | 2.820 | -0.018 | -0.023 | -0.027 |
| C3 | 0.994 | 0.819 | 1.809 | -0.008 | 0.018 | 0.005 |
| C4 | -0.117 | 1.477 | 1.279 | 0.084 | -0.087 | 0.023 |
| C5 | -0.884 | 0.852 | 0.305 | 5.120 | -3.037 | 2.447 |
| C6 | -0.556 | -0.424 | -0.146 | 0.110 | -0.020 | 0.074 |
| C7 | -1.385 | -1.091 | -1.221 | 0.006 | 0.031 | 0.031 |
| C8 | -0.892 | -0.773 | -2.561 | 0.005 | 0.003 | -0.036 |
| C9 | -0.469 | -0.495 | -3.654 | 0.002 | 0.003 | 0.006 |
| Cl10 | 0.105 | -0.119 | -5.142 | -0.002 | -0.003 | 0.008 |
| C11 | 0.557 | -1.071 | 0.387 | -0.014 | -0.019 | -0.018 |
| C12 | 1.332 | -0.459 | 1.361 | -0.028 | 0.019 | -0.027 |
| H13 | -0.374 | 2.464 | 1.633 | -0.004 | 0.001 | -0.007 |
| H14 | -1.642 | 1.300 | -0.056 | -5.287 | 3.126 | -2.521 |
| H15 | -2.424 | -0.771 | -1.135 | -0.015 | -0.004 | -0.009 |
| H16 | -1.370 | -2.171 | -1.079 | -0.003 | -0.016 | 0.000 |
| H17 | 0.820 | -2.060 | 0.037 | 0.006 | -0.004 | 0.007 |
| H18 | 2.193 | -0.960 | 1.775 | 0.020 | -0.013 | 0.014 |

C#C[C@@H]1COCO1

| atom | x (Å) | y (Å) | z (Å) | Fx (eV/Å) | Fy (eV/Å) | Fz (eV/Å) |
| --- | --- | --- | --- | --- | --- | --- |
| C1 | 1.736 | 1.274 | -1.693 | 0.040 | 0.013 | -0.023 |
| C2 | 0.788 | 1.023 | -0.995 | -0.029 | -0.005 | 0.020 |
| C3 | -0.337 | 0.719 | -0.109 | 0.015 | -0.042 | -0.043 |
| C4 | 0.122 | 0.081 | 1.226 | 0.331 | -2.278 | -2.869 |
| O5 | -0.779 | -0.995 | 1.406 | -0.020 | -0.040 | -0.054 |
| C6 | -1.029 | -1.427 | 0.097 | 0.002 | 0.021 | 0.013 |
| O7 | -1.215 | -0.257 | -0.668 | 0.007 | -0.007 | 0.015 |
| H8 | 2.565 | 1.497 | -2.319 | -0.016 | -0.005 | 0.003 |
| H9 | -0.923 | 1.621 | 0.059 | -0.003 | 0.010 | 0.009 |
| H10 | 0.043 | 0.701 | 2.004 | -0.324 | 2.386 | 2.990 |
| H11 | 1.148 | -0.282 | 1.136 | 0.007 | -0.036 | -0.059 |
| H12 | -0.173 | -1.996 | -0.287 | 0.007 | -0.006 | 0.003 |
| H13 | -1.939 | -2.014 | 0.075 | -0.017 | -0.012 | -0.005 |

COCN[C@@H]([SiH3])C(=O)O

| atom | x (Å) | y (Å) | z (Å) | Fx (eV/Å) | Fy (eV/Å) | Fz (eV/Å) |
| --- | --- | --- | --- | --- | --- | --- |
| C1 | 0.692 | -0.985 | -2.415 | -0.054 | -0.006 | -0.017 |
| O2 | -0.067 | 0.147 | -2.030 | 0.162 | 0.136 | -0.033 |
| C3 | -1.217 | -0.189 | -1.283 | 2.622 | 4.638 | 2.463 |
| N4 | -1.000 | -0.476 | 0.112 | 0.036 | 0.101 | 0.092 |
| C5 | -0.297 | 0.580 | 0.828 | -0.007 | -0.017 | 0.002 |
| Si6 | -0.791 | 0.405 | 2.651 | -0.001 | 0.007 | 0.020 |
| C7 | 1.195 | 0.540 | 0.666 | -0.019 | -0.002 | -0.001 |
| O8 | 1.841 | -0.463 | 0.490 | 0.008 | -0.019 | -0.003 |
| O9 | 1.757 | 1.752 | 0.824 | -0.012 | 0.022 | 0.003 |
| H10 | 0.088 | -1.659 | -3.029 | 0.025 | -0.007 | -0.005 |
| H11 | 1.080 | -1.524 | -1.549 | 0.014 | -0.002 | 0.006 |
| H12 | 1.529 | -0.620 | -3.002 | -0.020 | -0.017 | 0.006 |
| H13 | -1.866 | 0.682 | -1.351 | 0.033 | 0.082 | 0.041 |
| H14 | -1.658 | -0.949 | -1.676 | -2.817 | -4.910 | -2.560 |
| H15 | -0.516 | -1.356 | 0.244 | 0.003 | 0.010 | -0.011 |
| H16 | -0.657 | 1.550 | 0.482 | 0.004 | -0.011 | 0.002 |
| H17 | 0.040 | 1.272 | 3.509 | -0.004 | 0.001 | 0.000 |
| H18 | -0.597 | -1.005 | 3.034 | 0.002 | 0.000 | -0.003 |
| H19 | -2.209 | 0.780 | 2.775 | 0.005 | -0.004 | -0.003 |
| H20 | 2.712 | 1.621 | 0.772 | 0.017 | -0.004 | 0.001 |

CC(=O)O/C(CC#N)=N\O

| atom | x (Å) | y (Å) | z (Å) | Fx (eV/Å) | Fy (eV/Å) | Fz (eV/Å) |
| --- | --- | --- | --- | --- | --- | --- |
| C1 | 0.425 | -2.487 | -0.340 | -2.730 | 4.292 | -3.783 |
| C2 | 0.248 | -1.205 | 0.402 | -0.085 | 0.029 | -0.178 |
| O3 | 0.658 | -0.935 | 1.493 | 0.031 | -0.014 | 0.053 |
| O4 | -0.481 | -0.321 | -0.354 | -0.007 | 0.047 | 0.025 |
| C5 | -0.588 | 0.967 | 0.096 | -0.006 | 0.010 | 0.002 |
| C6 | 0.658 | 1.744 | 0.412 | -0.002 | -0.007 | -0.019 |
| C7 | 1.705 | 1.495 | -0.579 | 0.001 | -0.005 | -0.006 |
| N8 | 2.526 | 1.259 | -1.358 | -0.005 | 0.006 | 0.009 |
| N9 | -1.706 | 1.566 | 0.166 | 0.013 | -0.013 | -0.006 |
| O10 | -2.771 | 0.721 | -0.125 | 0.012 | -0.005 | -0.007 |
| H11 | 1.053 | -2.305 | -1.210 | -0.052 | 0.065 | -0.044 |
| H12 | -0.539 | -2.846 | -0.691 | -0.029 | 0.069 | -0.054 |
| H13 | 0.836 | -3.128 | 0.233 | 2.869 | -4.483 | 3.986 |
| H14 | 0.403 | 2.800 | 0.431 | -0.003 | 0.004 | 0.000 |
| H15 | 1.037 | 1.451 | 1.389 | 0.007 | -0.001 | 0.015 |
| H16 | -3.522 | 1.313 | -0.044 | -0.013 | 0.005 | 0.007 |